**Computed vibrations (gas phase, harmonic)**

**CO[C@@](N)(O)CC(C)C, C6H15NO2**

Harmonic vibrations (cm^-1): 37, 119, 128, 178, 205, 231, 240, 268, 276, 327, 338, 379, 406, 423, 472, 512, 599, 625, 788, 851, 858, 883, 931, 967, 981, 984, 1079, 1097, 1128, 1154, 1189, 1204, 1215, 1229, 1271, 1322, 1335, 1374, 1396, 1405, 1412, 1423, 1474, 1484, 1498, 1500, 1510, 1515, 1519, 1530, 1641, 3018, 3026, 3029, 3033, 3041, 3082, 3095, 3102, 3108, 3111, 3136, 3147, 3522, 3618, 3800
Zero-point energy: 566.9 kJ/mol
Entropy at 298.15 K (vibrations below 60 cm^-1 counted as 60): 422.8 J/(mol K)
Rotational constants (GHz): 2.246, 1.142, 0.967

**O=S(=O)([C@@H]1CCCCO1)[C@@H]1CCCCO1, C10H18O4S**

Harmonic vibrations (cm^-1): 46, 48, 68, 102, 115, 174, 226, 229, 241, 252, 255, 308, 338, 344, 376, 444, 448, 485, 488, 522, 543, 565, 635, 793, 808, 841, 845, 858, 860, 899, 905, 923, 931, 950, 953, 1026, 1032, 1071, 1071, 1079, 1088, 1132, 1140, 1144, 1150, 1180, 1206, 1210, 1236, 1240, 1273, 1276, 1292, 1294, 1320, 1321, 1357, 1358, 1371, 1376, 1378, 1387, 1390, 1392, 1392, 1413, 1414, 1482, 1482, 1491, 1492, 1500, 1500, 1512, 1512, 2991, 2992, 3023, 3024, 3029, 3029, 3044, 3044, 3056, 3056, 3090, 3090, 3097, 3097, 3116, 3117, 3118, 3118
Zero-point energy: 747.2 kJ/mol
Entropy at 298.15 K (vibrations below 60 cm^-1 counted as 60): 491.3 J/(mol K)
Rotational constants (GHz): 1.068, 0.352, 0.303